# Heats of reaction (computed, gas phase, 298.15 K, ±3 kJ/mol)

{"reaction": "CP(C)(=O)CCCCl + Cl → CCCP(C)(C)=O + ClCl", "heat_of_reaction_kj_per_mol": 122.8}
{"reaction": "CCC + CP(C)(C)=O → CCCP(C)(C)=O + C", "heat_of_reaction_kj_per_mol": -6.5}
{"reaction": "CCCC(=S)OC(Cl)P(C)C + Cl → CCCC(=S)OCP(C)C + ClCl", "heat_of_reaction_kj_per_mol": 119.8}
{"reaction": "CCCC(=S)OCP(C)CCl + Cl → CCCC(=S)OCP(C)C + ClCl", "heat_of_reaction_kj_per_mol": 110.0}